## Conformers, calculated (gas phase, atoms numbered as in the SMILES, hydrogens last, machine-learned potential, ±0.1 kcal/mol)

### CSCC(=O)c1cccc(F)c1

conformer	shape	ΔE (kcal/mol)
1	C1-S2-C3-C4 66°; S2-C3-C4-O5 -97°; C3-C4-C6-C7 -5°	0.00
2	C1-S2-C3-C4 66°; S2-C3-C4-O5 -98°; C3-C4-C6-C7 179°	0.18
3	C1-S2-C3-C4 67°; S2-C3-C4-O5 -4°; C3-C4-C6-C7 0°	2.07
4	C1-S2-C3-C4 172°; S2-C3-C4-O5 -106°; C3-C4-C6-C7 -1°	2.58

### CSCC(=O)c1cccc(NC(C)=O)c1

conformer	shape	ΔE (kcal/mol)
1	C1-S2-C3-C4 67°; S2-C3-C4-O5 -97°; C3-C4-C6-C7 -3°; C9-C10-N11-C12 -2°; C10-N11-C12-C13 -177°	0.00
2	C1-S2-C3-C4 67°; S2-C3-C4-O5 -97°; C3-C4-C6-C7 0°; C9-C10-N11-C12 -1°; C10-N11-C12-C13 -178°	0.07
3	C1-S2-C3-C4 -67°; S2-C3-C4-O5 97°; C3-C4-C6-C7 180°; C9-C10-N11-C12 169°; C10-N11-C12-C13 -176°	0.29
4	C1-S2-C3-C4 64°; S2-C3-C4-O5 -98°; C3-C4-C6-C7 170°; C9-C10-N11-C12 -7°; C10-N11-C12-C13 -177°	0.68
5	C1-S2-C3-C4 -67°; S2-C3-C4-O5 99°; C3-C4-C6-C7 0°; C9-C10-N11-C12 177°; C10-N11-C12-C13 178°	1.61

### CSCC(=O)c1cccc(S(C)(=O)=O)c1

conformer	shape	ΔE (kcal/mol)
1	C1-S2-C3-C4 -67°; S2-C3-C4-O5 98°; C3-C4-C6-C7 -177°; C9-C10-S11-C12 -92°	0.00
2	C1-S2-C3-C4 66°; S2-C3-C4-O5 -99°; C3-C4-C6-C7 179°; C9-C10-S11-C12 95°	0.00
3	C1-S2-C3-C4 66°; S2-C3-C4-O5 -100°; C3-C4-C6-C7 -179°; C9-C10-S11-C12 -85°	0.78
4	C1-S2-C3-C4 -66°; S2-C3-C4-O5 97°; C3-C4-C6-C7 6°; C9-C10-S11-C12 95°	0.91

### CSCC(=O)c1cccc(S)c1

conformer	shape	ΔE (kcal/mol)
1	C1-S2-C3-C4 65°; S2-C3-C4-O5 -97°; C3-C4-C6-C7 -6°; C9-C10-S11-H21 -179°	0.00
2	C1-S2-C3-C4 -67°; S2-C3-C4-O5 98°; C3-C4-C6-C7 3°; C9-C10-S11-H21 0°	0.25
3	C1-S2-C3-C4 -66°; S2-C3-C4-O5 98°; C3-C4-C6-C7 -175°; C9-C10-S11-H21 -172°	0.29
4	C1-S2-C3-C4 66°; S2-C3-C4-O5 -98°; C3-C4-C6-C7 174°; C9-C10-S11-H21 -11°	0.39
5	C1-S2-C3-C4 -67°; S2-C3-C4-O5 3°; C3-C4-C6-C7 -178°; C9-C10-S11-H21 3°	2.38

### CSCC(=O)c1cccc([N+](=O)[O-])c1

conformer	shape	ΔE (kcal/mol)
1	C1-S2-C3-C4 66°; S2-C3-C4-O5 -99°; C3-C4-C6-C7 177°; C9-C10-N11-O12 -180°	0.00
2	C1-S2-C3-C4 -66°; S2-C3-C4-O5 98°; C3-C4-C6-C7 4°; C9-C10-N11-O12 180°	0.42
3	C1-S2-C3-C4 -66°; S2-C3-C4-O5 99°; C3-C4-C6-C7 0°; C9-C10-N11-O12 180°	0.44
4	C1-S2-C3-C4 68°; S2-C3-C4-O5 -4°; C3-C4-C6-C7 -179°; C9-C10-N11-O12 -179°	2.21
5	C1-S2-C3-C4 -177°; S2-C3-C4-O5 110°; C3-C4-C6-C7 176°; C9-C10-N11-O12 -2°	2.41

### CSCC(=O)c1ccccc1

conformer	shape	ΔE (kcal/mol)
1	C1-S2-C3-C4 65°; S2-C3-C4-O5 -98°; C3-C4-C6-C7 177°	0.00
2	C1-S2-C3-C4 68°; S2-C3-C4-O5 -5°; C3-C4-C6-C7 -179°	2.01
3	C1-S2-C3-C4 173°; S2-C3-C4-O5 -105°; C3-C4-C6-C7 176°	2.57
4	C1-S2-C3-C4 179°; S2-C3-C4-O5 1°; C3-C4-C6-C7 -2°	2.75